Conformers (computed, isolated molecules, atoms numbered as in the SMILES, hydrogens last, ±0.4 kJ/mol):

**COC(=O)[C@@H]1O[C@@H]2[C@H](CCSC[C@H]2NO)CS1**

conformer	shape	ΔE (kJ/mol)
1	C1-O2-C3-O4 2°; O2-C3-C5-O6 -180°; C12-C13-N14-O15 -80°; C13-N14-O15-H32 130°	0.00
2	C1-O2-C3-O4 -1°; O2-C3-C5-O6 -6°; C12-C13-N14-O15 -77°; C13-N14-O15-H32 128°	4.19
3	C1-O2-C3-O4 -3°; O2-C3-C5-O6 -9°; C12-C13-N14-O15 64°; C13-N14-O15-H32 -118°	9.00
4	C1-O2-C3-O4 3°; O2-C3-C5-O6 -166°; C12-C13-N14-O15 -52°; C13-N14-O15-H32 -126°	10.43
5	C1-O2-C3-O4 2°; O2-C3-C5-O6 -177°; C12-C13-N14-O15 -81°; C13-N14-O15-H32 131°	12.72

**COC(=O)[C@@H]1O[C@H]2[C@@H](CCSC[C@@H]2NO)CS1**

conformer	shape	ΔE (kJ/mol)
1	C1-O2-C3-O4 4°; O2-C3-C5-O6 -152°; C12-C13-N14-O15 72°; C13-N14-O15-H32 -130°	0.00
2	C1-O2-C3-O4 1°; O2-C3-C5-O6 -171°; C12-C13-N14-O15 57°; C13-N14-O15-H32 124°; C3 on C5 equatorial; C13 on C7 equatorial; C9 on C8 equatorial	13.22
3	C1-O2-C3-O4 4°; O2-C3-C5-O6 -156°; C12-C13-N14-O15 69°; C13-N14-O15-H32 60°	13.90
4	C1-O2-C3-O4 1°; O2-C3-C5-O6 -172°; C12-C13-N14-O15 -71°; C13-N14-O15-H32 129°; C3 on C5 equatorial; C13 on C7 equatorial; C9 on C8 equatorial	14.30

**CC(=O)N[C@@H]1CCC[C@@H](Cc2ccccc2)C1**

conformer	shape	ΔE (kJ/mol)
1	C1-C2-N4-C5 -179°; C2-N4-C5-C6 -145°; C8-C9-C10-C11 -172°; C9-C10-C11-C12 -93°; N4 on C5 equatorial; C10 on C9 axial	0.00
2	C1-C2-N4-C5 -179°; C2-N4-C5-C6 -81°; C8-C9-C10-C11 -61°; C9-C10-C11-C12 -76°; N4 on C5 axial; C10 on C9 equatorial	3.03
3	C1-C2-N4-C5 178°; C2-N4-C5-C6 -81°; C8-C9-C10-C11 -177°; C9-C10-C11-C12 75°; N4 on C5 equatorial; C10 on C9 axial	3.25
4	C1-C2-N4-C5 -175°; C2-N4-C5-C6 -156°; C8-C9-C10-C11 -64°; C9-C10-C11-C12 106°; N4 on C5 equatorial; C10 on C9 axial	4.98
5	C1-C2-N4-C5 176°; C2-N4-C5-C6 -82°; C8-C9-C10-C11 -63°; C9-C10-C11-C12 105°; N4 on C5 equatorial; C10 on C9 axial	5.19

**[N-]=[N+]=C/C=C/C(F)(F)F**

conformer	shape	ΔE (kJ/mol)
1	N2-C3-C4-C5 180°; C4-C5-C6-F7 0°	0.00
2	N2-C3-C4-C5 0°; C4-C5-C6-F7 121°	0.31

**O=C(S)/C=C/[C@@H](O)CCO**

conformer	shape	ΔE (kJ/mol)
1	O1-C2-S3-H11 0°; O1-C2-C4-C5 1°; C4-C5-C6-O7 -2°; C5-C6-O7-H15 87°; C5-C6-C8-C9 -58°; hydrogen bond O7-H···O10 1.93 Å	0.00
2	O1-C2-S3-H11 0°; O1-C2-C4-C5 0°; C4-C5-C6-O7 -4°; C5-C6-O7-H15 168°; C5-C6-C8-C9 172°; hydrogen bond O7-H···O10 1.97 Å	0.32
3	O1-C2-S3-H11 -2°; O1-C2-C4-C5 177°; C4-C5-C6-O7 130°; C5-C6-O7-H15 161°; C5-C6-C8-C9 172°; hydrogen bond O7-H···O10 1.94 Å	6.40
4	O1-C2-S3-H11 -1°; O1-C2-C4-C5 179°; C4-C5-C6-O7 122°; C5-C6-O7-H15 -61°; C5-C6-C8-C9 -179°; hydrogen bond O10-H···O7 2.02 Å	6.51
5	O1-C2-S3-H11 0°; O1-C2-C4-C5 0°; C4-C5-C6-O7 0°; C5-C6-O7-H15 -164°; C5-C6-C8-C9 -169°	7.73

**O=C(S)/C=C\[C@@H](O)CCO**

conformer	shape	ΔE (kJ/mol)
1	O1-C2-S3-H11 1°; O1-C2-C4-C5 9°; C4-C5-C6-O7 158°; C5-C6-O7-H15 169°; C5-C6-C8-C9 167°; hydrogen bond O7-H···O10 1.97 Å	0.00
2	O1-C2-S3-H11 0°; O1-C2-C4-C5 -14°; C4-C5-C6-O7 67°; C5-C6-O7-H15 -69°; C5-C6-C8-C9 -70°; hydrogen bond O7-H···O1 1.92 Å; hydrogen bond O10-H···O7 1.98 Å	1.92
3	O1-C2-S3-H11 0°; O1-C2-C4-C5 18°; C4-C5-C6-O7 139°; C5-C6-O7-H15 177°; C5-C6-C8-C9 72°; hydrogen bond O10-H···O1 1.95 Å	2.51
4	O1-C2-S3-H11 0°; O1-C2-C4-C5 -2°; C4-C5-C6-O7 -40°; C5-C6-O7-H15 56°; C5-C6-C8-C9 170°; hydrogen bond O7-H···O1 1.77 Å; hydrogen bond O10-H···O7 2.02 Å	3.38
5	O1-C2-S3-H11 0°; O1-C2-C4-C5 14°; C4-C5-C6-O7 148°; C5-C6-O7-H15 -72°; C5-C6-C8-C9 -177°; hydrogen bond O10-H···O7 2.01 Å	4.92